## Calculated conformers (gas phase, atoms numbered as in the SMILES, hydrogens last, ±0.4 kJ/mol)

### NC(=O)C[C@H]([C@H]1CC[C@@H]2CCN[C@H]2O1)N1CCCCC1

| conformer | shape | energy above the lowest (kJ/mol) |
| --- | --- | --- |
| 1 | H21-N1-C2-O3 -171°; N1-C2-C4-C5 -51°; C2-C4-C5-C6 -160°; C4-C5-C6-C7 68°; C4-C5-N15-C16 -150°; C5 on C6 equatorial; C10 on C9 equatorial; N12 on C13 equatorial; C5 on N15 equatorial; hydrogen bond N1-H···N15 2.05 Å | 0.00 |
| 2 | H21-N1-C2-O3 -159°; N1-C2-C4-C5 -119°; C2-C4-C5-C6 -172°; C4-C5-C6-C7 62°; C4-C5-N15-C16 -145°; C5 on C6 equatorial; C10 on C9 equatorial; N12 on C13 equatorial; C5 on N15 equatorial | 9.75 |
| 3 | H21-N1-C2-O3 9°; N1-C2-C4-C5 109°; C2-C4-C5-C6 -53°; C4-C5-C6-C7 -176°; C4-C5-N15-C16 -145°; C5 on C6 equatorial; C10 on C9 equatorial; N12 on C13 equatorial; C5 on N15 equatorial | 11.62 |
| 4 | H21-N1-C2-O3 -162°; N1-C2-C4-C5 -92°; C2-C4-C5-C6 46°; C4-C5-C6-C7 -81°; C4-C5-N15-C16 40°; C5 on C6 equatorial; C10 on C9 equatorial; N12 on C13 equatorial; C5 on N15 equatorial; hydrogen bond N1-H···O14 2.16 Å | 15.28 |
| 5 | H21-N1-C2-O3 173°; N1-C2-C4-C5 -151°; C2-C4-C5-C6 -166°; C4-C5-C6-C7 -68°; C4-C5-N15-C16 -106°; C5 on C6 equatorial; C10 on C9 equatorial; N12 on C13 equatorial; C5 on N15 equatorial | 20.75 |

### NC(=O)C[C@H]([C@H]1CC[C@@H]2CCN[C@@H]2O1)N1CCCCC1

| conformer | shape | energy above the lowest (kJ/mol) |
| --- | --- | --- |
| 1 | H21-N1-C2-O3 10°; N1-C2-C4-C5 69°; C2-C4-C5-C6 -113°; C4-C5-C6-C7 -60°; C4-C5-N15-C16 -74°; hydrogen bond N1-H···O14 2.04 Å | 0.00 |
| 2 | H21-N1-C2-O3 0°; N1-C2-C4-C5 78°; C2-C4-C5-C6 -162°; C4-C5-C6-C7 -60°; C4-C5-N15-C16 -92° | 1.82 |
| 3 | H21-N1-C2-O3 5°; N1-C2-C4-C5 -86°; C2-C4-C5-C6 -59°; C4-C5-C6-C7 173°; C4-C5-N15-C16 71° | 9.31 |
| 4 | H21-N1-C2-O3 172°; N1-C2-C4-C5 -57°; C2-C4-C5-C6 -86°; C4-C5-C6-C7 51°; C4-C5-N15-C16 -77° | 14.79 |
| 5 | H21-N1-C2-O3 -162°; N1-C2-C4-C5 -74°; C2-C4-C5-C6 -58°; C4-C5-C6-C7 -43°; C4-C5-N15-C16 -159° | 17.20 |

### NC(=O)C[C@H]([C@@H]1CC[C@H]2CCN[C@@H]2O1)N1CCCCC1

| conformer | shape | energy above the lowest (kJ/mol) |
| --- | --- | --- |
| 1 | H21-N1-C2-O3 158°; N1-C2-C4-C5 109°; C2-C4-C5-C6 -65°; C4-C5-C6-C7 97°; C4-C5-N15-C16 -70°; C5 on C6 equatorial; C10 on C9 equatorial; N12 on C13 equatorial; C5 on N15 equatorial | 0.00 |
| 2 | H21-N1-C2-O3 -176°; N1-C2-C4-C5 -83°; C2-C4-C5-C6 49°; C4-C5-C6-C7 174°; C4-C5-N15-C16 -68°; C5 on C6 equatorial; C10 on C9 equatorial; N12 on C13 equatorial; C5 on N15 equatorial; hydrogen bond N1-H···O14 2.16 Å | 5.99 |
| 3 | H21-N1-C2-O3 -165°; N1-C2-C4-C5 -129°; C2-C4-C5-C6 -166°; C4-C5-C6-C7 82°; C4-C5-N15-C16 -153°; C5 on C6 equatorial; C10 on C9 equatorial; N12 on C13 equatorial; C5 on N15 equatorial | 6.91 |
| 4 | H21-N1-C2-O3 3°; N1-C2-C4-C5 -140°; C2-C4-C5-C6 -155°; C4-C5-C6-C7 84°; C4-C5-N15-C16 59°; C5 on C6 equatorial; C10 on C9 equatorial; N12 on C13 equatorial; C5 on N15 equatorial | 11.04 |
| 5 | H21-N1-C2-O3 9°; N1-C2-C4-C5 114°; C2-C4-C5-C6 -61°; C4-C5-C6-C7 96°; C4-C5-N15-C16 -158°; C5 on C6 equatorial; C10 on C9 equatorial; N12 on C13 equatorial; C5 on N15 equatorial | 12.41 |

### O=P(O)(O)OC/C=C/CS

| conformer | shape | energy above the lowest (kJ/mol) |
| --- | --- | --- |
| 1 | O1-P2-O3-H11 -160°; O1-P2-O4-H12 -29°; O1-P2-O5-C6 35°; P2-O5-C6-C7 62°; O5-C6-C7-C8 -101° | 0.00 |
| 2 | O1-P2-O3-H11 -60°; O1-P2-O4-H12 -27°; O1-P2-O5-C6 34°; P2-O5-C6-C7 64°; O5-C6-C7-C8 -104° | 6.92 |
| 3 | O1-P2-O3-H11 -28°; O1-P2-O4-H12 -158°; O1-P2-O5-C6 35°; P2-O5-C6-C7 64°; O5-C6-C7-C8 -104° | 9.54 |
| 4 | O1-P2-O3-H11 22°; O1-P2-O4-H12 27°; O1-P2-O5-C6 52°; P2-O5-C6-C7 -172°; O5-C6-C7-C8 -121° | 10.24 |
| 5 | O1-P2-O3-H11 27°; O1-P2-O4-H12 26°; O1-P2-O5-C6 51°; P2-O5-C6-C7 -175°; O5-C6-C7-C8 123° | 10.61 |

### O=P(O)(O)OC/C=C\CS

| conformer | shape | energy above the lowest (kJ/mol) |
| --- | --- | --- |
| 1 | O1-P2-O3-H11 29°; O1-P2-O4-H12 68°; O1-P2-O5-C6 -29°; P2-O5-C6-C7 -88°; O5-C6-C7-C8 100° | 0.00 |
| 2 | O1-P2-O3-H11 25°; O1-P2-O4-H12 48°; O1-P2-O5-C6 -163°; P2-O5-C6-C7 101°; O5-C6-C7-C8 1° | 8.56 |
| 3 | O1-P2-O3-H11 55°; O1-P2-O4-H12 -11°; O1-P2-O5-C6 -175°; P2-O5-C6-C7 100°; O5-C6-C7-C8 10° | 9.08 |
| 4 | O1-P2-O3-H11 173°; O1-P2-O4-H12 -14°; O1-P2-O5-C6 -55°; P2-O5-C6-C7 -114°; O5-C6-C7-C8 -11° | 9.60 |
| 5 | O1-P2-O3-H11 -31°; O1-P2-O4-H12 -34°; O1-P2-O5-C6 -43°; P2-O5-C6-C7 116°; O5-C6-C7-C8 -107° | 14.20 |

### Cc1ccc(C[C@H](C(=O)O)[S@](C)=O)cc1

| conformer | shape | energy above the lowest (kJ/mol) |
| --- | --- | --- |
| 1 | C4-C5-C6-C7 92°; C5-C6-C7-C8 -58°; C6-C7-C8-O9 108°; C7-C8-O10-H24 -15°; C6-C7-S11-C12 177°; hydrogen bond O10-H···O13 1.75 Å | 0.00 |
| 2 | C4-C5-C6-C7 -82°; C5-C6-C7-C8 -75°; C6-C7-C8-O9 -34°; C7-C8-O10-H24 178°; C6-C7-S11-C12 57° | 5.44 |
| 3 | C4-C5-C6-C7 74°; C5-C6-C7-C8 -172°; C6-C7-C8-O9 27°; C7-C8-O10-H24 13°; C6-C7-S11-C12 -94°; hydrogen bond O10-H···O13 1.63 Å | 5.72 |
| 4 | C4-C5-C6-C7 -65°; C5-C6-C7-C8 84°; C6-C7-C8-O9 13°; C7-C8-O10-H24 8°; C6-C7-S11-C12 -66°; hydrogen bond O10-H···O13 1.72 Å | 7.20 |
| 5 | C4-C5-C6-C7 -110°; C5-C6-C7-C8 -103°; C6-C7-C8-O9 16°; C7-C8-O10-H24 13°; C6-C7-S11-C12 -76°; hydrogen bond O10-H···O13 1.71 Å | 9.01 |